Distorted molecules: calculated positions (Å), relaxed positions (Å), forces (meV/Å, ±9) and work on the way back, half of force times distance (meV); atoms in the order of the SMILES, hydrogens last

# CC#CCOCCOC

| atom | x (Å) | y (Å) | z (Å) | x0 (Å) | y0 (Å) | z0 (Å) | Fx (meV/Å) | Fy (meV/Å) | Fz (meV/Å) | work (meV) |
| --- | --- | --- | --- | --- | --- | --- | --- | --- | --- | --- |
| C1 | -1.201 | 4.226 | 0.519 | -1.188 | 4.248 | 0.487 | 94 | 174 | -2008 | 35 |
| C2 | -1.442 | 2.784 | 0.533 | -1.431 | 2.808 | 0.521 | 1263 | 7406 | -82 | 96 |
| C3 | -1.662 | 1.661 | 0.589 | -1.630 | 1.619 | 0.558 | -1160 | -7800 | -4 | 145 |
| C4 | -1.842 | 0.181 | 0.590 | -1.851 | 0.168 | 0.599 | -2237 | 831 | 201 | 6 |
| O5 | -0.695 | -0.542 | 0.632 | -0.655 | -0.577 | 0.665 | 1528 | -1124 | 1310 | 72 |
| C6 | 0.144 | -0.418 | -0.448 | 0.133 | -0.436 | -0.499 | -347 | -1075 | -3077 | 90 |
| C7 | 1.350 | -1.329 | -0.395 | 1.322 | -1.348 | -0.387 | -747 | -620 | 17 | 16 |
| O8 | 0.920 | -2.675 | -0.589 | 0.906 | -2.681 | -0.564 | -214 | 647 | 207 | 2 |
| C9 | 1.979 | -3.564 | -0.422 | 1.977 | -3.579 | -0.398 | -912 | -1136 | 1075 | 22 |
| H10 | -1.873 | 4.730 | -0.223 | -1.865 | 4.738 | -0.210 | 455 | -482 | 679 | 4 |
| H11 | -0.176 | 4.442 | 0.164 | -0.167 | 4.453 | 0.168 | -431 | -136 | 330 | -2 |
| H12 | -1.352 | 4.686 | 1.464 | -1.330 | 4.688 | 1.471 | -91 | 267 | 856 | 2 |
| H13 | -2.453 | -0.133 | -0.294 | -2.435 | -0.135 | -0.277 | 267 | 378 | 480 | 6 |
| H14 | -2.419 | -0.087 | 1.508 | -2.417 | -0.094 | 1.489 | 403 | 124 | -768 | 7 |
| H15 | -0.412 | -0.720 | -1.406 | -0.451 | -0.701 | -1.387 | 455 | 495 | 1026 | 6 |
| H16 | 0.497 | 0.579 | -0.599 | 0.475 | 0.599 | -0.602 | 157 | 977 | 82 | 8 |
| H17 | 2.084 | -1.111 | -1.196 | 2.059 | -1.077 | -1.156 | -299 | 396 | 516 | 21 |
| H18 | 1.759 | -1.208 | 0.601 | 1.790 | -1.218 | 0.595 | 628 | -125 | 230 | 10 |
| H19 | 2.413 | -3.523 | 0.579 | 2.401 | -3.508 | 0.608 | 10 | 207 | 136 | 3 |
| H20 | 2.743 | -3.416 | -1.125 | 2.772 | -3.387 | -1.126 | 1194 | 349 | -1136 | 23 |
| H21 | 1.590 | -4.581 | -0.546 | 1.588 | -4.581 | -0.552 | -17 | 247 | -71 | 0 |

Sum of the work: 573 meV. Energy above the relaxed shape: 560 meV

# C=C(C=O)CO/C=C/S

| atom | x (Å) | y (Å) | z (Å) | x0 (Å) | y0 (Å) | z0 (Å) | Fx (meV/Å) | Fy (meV/Å) | Fz (meV/Å) | work (meV) |
| --- | --- | --- | --- | --- | --- | --- | --- | --- | --- | --- |
| C1 | -0.328 | 0.188 | 2.534 | -0.328 | 0.188 | 2.534 | -781 | 188 | 160 | 0 |
| C2 | -0.999 | 0.297 | 1.385 | -0.999 | 0.297 | 1.385 | 4163 | -1109 | -2578 | 0 |
| C3 | -2.304 | 0.596 | 1.121 | -2.431 | 0.641 | 1.424 | 2675 | 130 | 16419 | 2321 |
| O4 | -3.116 | 0.757 | 0.432 | -3.116 | 0.757 | 0.432 | -8864 | 1551 | -11914 | 0 |
| C5 | -0.413 | 0.097 | 0.025 | -0.413 | 0.097 | 0.025 | 1496 | -371 | -40 | 0 |
| O6 | 0.955 | -0.219 | 0.155 | 0.955 | -0.219 | 0.155 | 33 | -19 | -271 | 0 |
| C7 | 1.628 | -0.426 | -1.009 | 1.628 | -0.426 | -1.009 | 75 | -16 | -19 | 0 |
| C8 | 1.130 | -0.364 | -2.246 | 1.130 | -0.364 | -2.246 | 15 | -7 | 1 | 0 |
| S9 | 2.054 | -0.643 | -3.717 | 2.054 | -0.643 | -3.717 | -5 | -1 | -9 | 0 |
| H10 | 0.722 | -0.062 | 2.555 | 0.722 | -0.062 | 2.555 | -60 | 7 | -210 | 0 |
| H11 | -0.839 | 0.350 | 3.473 | -0.839 | 0.350 | 3.473 | -134 | 34 | -45 | 0 |
| H12 | -2.852 | 0.789 | 2.434 | -2.852 | 0.789 | 2.434 | 1335 | -386 | -1429 | 0 |
| H13 | -0.946 | -0.707 | -0.492 | -0.946 | -0.707 | -0.492 | 12 | -60 | -26 | 0 |
| H14 | -0.543 | 1.005 | -0.571 | -0.543 | 1.005 | -0.571 | 37 | 58 | -35 | 0 |
| H15 | 2.665 | -0.659 | -0.814 | 2.665 | -0.659 | -0.814 | 16 | -4 | -8 | 0 |
| H16 | 0.094 | -0.132 | -2.444 | 0.094 | -0.132 | -2.444 | -7 | 4 | -2 | 0 |
| H17 | 3.222 | -0.913 | -3.123 | 3.222 | -0.913 | -3.123 | -8 | 3 | 6 | 0 |

Sum of the work: 2321 meV. Energy above the relaxed shape: 2842 meV

# C#CCCOC(=N)Cc1ccccc1

| atom | x (Å) | y (Å) | z (Å) | x0 (Å) | y0 (Å) | z0 (Å) | Fx (meV/Å) | Fy (meV/Å) | Fz (meV/Å) | work (meV) |
| --- | --- | --- | --- | --- | --- | --- | --- | --- | --- | --- |
| C1 | 3.449 | -4.886 | -0.287 | 3.476 | -4.804 | -0.209 | -3646 | 9663 | -130 | 342 |
| C2 | 3.003 | -3.671 | -0.271 | 3.062 | -3.671 | -0.231 | 3074 | -6844 | 174 | 94 |
| C3 | 2.574 | -2.295 | -0.210 | 2.553 | -2.304 | -0.201 | -330 | 69 | 1022 | 8 |
| C4 | 1.927 | -1.953 | 1.141 | 1.927 | -1.997 | 1.154 | -539 | -2749 | 129 | 61 |
| O5 | 1.509 | -0.656 | 1.222 | 1.567 | -0.616 | 1.250 | 2350 | 1327 | 1471 | 115 |
| C6 | 0.409 | -0.314 | 0.647 | 0.414 | -0.251 | 0.653 | 993 | 6100 | 1674 | 200 |
| N7 | -0.243 | -1.063 | -0.012 | -0.311 | -1.085 | 0.034 | -6501 | -2957 | -4148 | 158 |
| C8 | 0.194 | 1.236 | 0.845 | 0.186 | 1.228 | 0.865 | -1631 | -1936 | 1851 | 33 |
| C9 | -1.077 | 1.702 | 0.188 | -1.020 | 1.757 | 0.146 | 2405 | 2024 | -3382 | 195 |
| C10 | -0.981 | 2.228 | -1.193 | -0.927 | 2.155 | -1.188 | 2209 | -2125 | 1417 | 141 |
| C11 | -2.081 | 2.645 | -1.878 | -2.045 | 2.621 | -1.869 | -509 | -204 | 1291 | -1 |
| C12 | -3.334 | 2.715 | -1.179 | -3.274 | 2.696 | -1.222 | 3305 | 740 | -4336 | 185 |
| C13 | -3.314 | 2.326 | 0.070 | -3.378 | 2.297 | 0.106 | -7322 | 653 | 2981 | 278 |
| C14 | -2.288 | 1.852 | 0.749 | -2.257 | 1.830 | 0.783 | 2378 | -2480 | 4679 | 144 |
| H15 | 3.825 | -5.796 | -0.157 | 3.842 | -5.799 | -0.207 | 1197 | -3165 | 259 | 8 |
| H16 | 1.843 | -2.179 | -0.958 | 1.804 | -2.166 | -0.978 | -991 | 451 | -958 | 32 |
| H17 | 3.353 | -1.579 | -0.379 | 3.369 | -1.604 | -0.384 | 727 | 154 | -246 | 5 |
| H18 | 1.044 | -2.628 | 1.297 | 1.050 | -2.619 | 1.315 | 812 | 406 | -104 | 3 |
| H19 | 2.622 | -2.087 | 1.963 | 2.649 | -2.157 | 1.951 | 183 | -142 | -44 | 8 |
| H20 | -1.193 | -0.596 | -0.354 | -1.135 | -0.620 | -0.332 | 2780 | -1196 | 794 | 104 |
| H21 | 1.085 | 1.718 | 0.554 | 1.090 | 1.745 | 0.538 | 801 | 652 | -814 | 17 |
| H22 | 0.151 | 1.408 | 1.951 | 0.104 | 1.398 | 1.938 | -128 | -192 | -753 | 9 |
| H23 | 0.040 | 2.097 | -1.682 | 0.028 | 2.099 | -1.694 | -1532 | 413 | 502 | 7 |
| H24 | -1.956 | 2.873 | -2.900 | -1.957 | 2.929 | -2.902 | -237 | 499 | -936 | 15 |
| H25 | -4.072 | 3.138 | -1.788 | -4.144 | 3.062 | -1.749 | -1680 | 246 | 55 | 52 |
| H26 | -4.349 | 2.366 | 0.630 | -4.330 | 2.352 | 0.616 | 2103 | 0 | -958 | 27 |
| H27 | -2.371 | 1.508 | 1.832 | -2.342 | 1.522 | 1.818 | -269 | 591 | -1493 | 11 |

Sum of the work: 2250 meV. Energy above the relaxed shape: 2309 meV

# CN(C)c1ccc(CN)[nH]1

| atom | x (Å) | y (Å) | z (Å) | x0 (Å) | y0 (Å) | z0 (Å) | Fx (meV/Å) | Fy (meV/Å) | Fz (meV/Å) | work (meV) |
| --- | --- | --- | --- | --- | --- | --- | --- | --- | --- | --- |
| C1 | -2.604 | -1.245 | 1.199 | -2.587 | -1.208 | 1.180 | 1630 | 2416 | 476 | 54 |
| N2 | -1.857 | -0.459 | 0.202 | -1.896 | -0.439 | 0.163 | -2142 | 194 | -426 | 52 |
| C3 | -2.432 | 0.883 | 0.078 | -2.420 | 0.919 | 0.090 | 1182 | 1312 | 849 | 36 |
| C4 | -0.501 | -0.505 | 0.333 | -0.502 | -0.492 | 0.310 | 1421 | 569 | -875 | 13 |
| C5 | 0.309 | -0.977 | 1.324 | 0.300 | -0.991 | 1.311 | 1314 | 398 | -1161 | -1 |
| C6 | 1.699 | -0.770 | 0.875 | 1.654 | -0.780 | 0.903 | -2333 | -496 | 1570 | 77 |
| C7 | 1.635 | -0.150 | -0.304 | 1.630 | -0.165 | -0.321 | 670 | 555 | -2313 | 14 |
| C8 | 2.730 | 0.253 | -1.285 | 2.713 | 0.253 | -1.253 | -861 | 527 | 2178 | 42 |
| N9 | 2.381 | 1.520 | -1.872 | 2.371 | 1.539 | -1.870 | -174 | 806 | -427 | 8 |
| N10 | 0.319 | -0.011 | -0.692 | 0.312 | -0.003 | -0.675 | -299 | -148 | 642 | 6 |
| H11 | -2.432 | -0.771 | 2.196 | -2.444 | -0.792 | 2.187 | -284 | -486 | -299 | 8 |
| H12 | -3.625 | -1.183 | 0.957 | -3.653 | -1.207 | 0.957 | -1230 | -147 | -248 | 19 |
| H13 | -2.233 | -2.224 | 1.199 | -2.225 | -2.233 | 1.171 | 333 | -1432 | 39 | 7 |
| H14 | -3.475 | 0.891 | -0.162 | -3.477 | 0.879 | -0.168 | -618 | -510 | -138 | 4 |
| H15 | -1.945 | 1.512 | -0.688 | -1.905 | 1.482 | -0.684 | 29 | -646 | 187 | 11 |
| H16 | -2.318 | 1.490 | 1.032 | -2.306 | 1.454 | 1.042 | -86 | -713 | -662 | 9 |
| H17 | -0.037 | -1.400 | 2.220 | -0.036 | -1.443 | 2.226 | -154 | -455 | 938 | 13 |
| H18 | 2.529 | -1.038 | 1.456 | 2.542 | -1.054 | 1.449 | 1078 | -191 | 364 | 7 |
| H19 | 2.801 | -0.449 | -2.057 | 2.816 | -0.472 | -2.063 | 181 | -1156 | -1149 | 18 |
| H20 | 3.654 | 0.264 | -0.715 | 3.657 | 0.254 | -0.700 | 347 | -103 | 1 | 1 |
| H21 | 2.371 | 2.252 | -1.172 | 2.375 | 2.267 | -1.167 | 4 | -78 | -28 | -1 |
| H22 | 3.048 | 1.796 | -2.580 | 3.062 | 1.791 | -2.563 | 6 | -20 | 1 | 0 |
| H23 | 0.050 | 0.436 | -1.561 | 0.018 | 0.442 | -1.525 | -13 | -195 | 485 | 8 |

Sum of the work: 406 meV. Energy above the relaxed shape: 403 meV

# CC[C@H]1CCC[C@@H](N[N+](=O)[O-])C1

| atom | x (Å) | y (Å) | z (Å) | x0 (Å) | y0 (Å) | z0 (Å) | Fx (meV/Å) | Fy (meV/Å) | Fz (meV/Å) | work (meV) |
| --- | --- | --- | --- | --- | --- | --- | --- | --- | --- | --- |
| C1 | 2.074 | 2.101 | 1.212 | 2.074 | 2.101 | 1.212 | -14 | -14 | 25 | 0 |
| C2 | 1.096 | 2.137 | 0.047 | 1.096 | 2.137 | 0.047 | -13 | 31 | -18 | 0 |
| C3 | -0.020 | 1.098 | 0.125 | -0.020 | 1.098 | 0.125 | 23 | 9 | 39 | 0 |
| C4 | -1.040 | 1.311 | -0.990 | -1.040 | 1.311 | -0.990 | 136 | -299 | -43 | 0 |
| C5 | -2.157 | 0.275 | -0.954 | -2.157 | 0.275 | -0.954 | -446 | -742 | 28 | 0 |
| C6 | -1.665 | -1.202 | -1.000 | -1.601 | -1.144 | -1.006 | 4459 | 3973 | -616 | 260 |
| C7 | -0.603 | -1.357 | 0.122 | -0.603 | -1.357 | 0.122 | -732 | -454 | -211 | 0 |
| N8 | -0.119 | -2.734 | 0.028 | -0.119 | -2.734 | 0.028 | 74 | 10 | 121 | 0 |
| N9 | 0.692 | -3.185 | 1.052 | 0.692 | -3.185 | 1.052 | 13 | -40 | -26 | 0 |
| O10 | 0.534 | -2.692 | 2.154 | 0.534 | -2.692 | 2.154 | 17 | -10 | 8 | 0 |
| O11 | 1.466 | -4.085 | 0.765 | 1.466 | -4.085 | 0.765 | 1 | 13 | 18 | 0 |
| C12 | 0.523 | -0.329 | 0.065 | 0.523 | -0.329 | 0.065 | -225 | 31 | -243 | 0 |
| H13 | 2.630 | 1.165 | 1.248 | 2.630 | 1.165 | 1.248 | -1 | 6 | -1 | 0 |
| H14 | 1.549 | 2.213 | 2.162 | 1.549 | 2.213 | 2.162 | 8 | -5 | -13 | 0 |
| H15 | 2.799 | 2.909 | 1.135 | 2.799 | 2.909 | 1.135 | 3 | 1 | 0 | 0 |
| H16 | 0.637 | 3.127 | -0.006 | 0.637 | 3.127 | -0.006 | 6 | -4 | 1 | 0 |
| H17 | 1.635 | 1.999 | -0.895 | 1.635 | 1.999 | -0.895 | 4 | -2 | -3 | 0 |
| H18 | -0.534 | 1.223 | 1.087 | -0.534 | 1.223 | 1.087 | 7 | -6 | -16 | 0 |
| H19 | -1.458 | 2.317 | -0.919 | -1.458 | 2.317 | -0.919 | -43 | -36 | -3 | 0 |
| H20 | -0.521 | 1.252 | -1.953 | -0.521 | 1.252 | -1.953 | -2 | 6 | 15 | 0 |
| H21 | -2.847 | 0.431 | -1.783 | -2.847 | 0.431 | -1.783 | -32 | 88 | 11 | 0 |
| H22 | -2.735 | 0.397 | -0.034 | -2.735 | 0.397 | -0.034 | -30 | 94 | -1 | 0 |
| H23 | -2.401 | -1.881 | -0.934 | -2.401 | -1.881 | -0.934 | -2581 | -2360 | 274 | 0 |
| H24 | -1.096 | -1.299 | -1.966 | -1.096 | -1.299 | -1.966 | -659 | -250 | 576 | 0 |
| H25 | -1.121 | -1.279 | 1.077 | -1.121 | -1.279 | 1.077 | 58 | -9 | 75 | 0 |
| H26 | 0.329 | -2.994 | -0.841 | 0.329 | -2.994 | -0.841 | -5 | 1 | -8 | 0 |
| H27 | 1.220 | -0.513 | 0.882 | 1.220 | -0.513 | 0.882 | -38 | -42 | 1 | 0 |
| H28 | 1.070 | -0.460 | -0.877 | 1.070 | -0.460 | -0.877 | 9 | 10 | 7 | 0 |

Sum of the work: 260 meV. Energy above the relaxed shape: 247 meV